## Bond lengths and angles of O=C(O)[C@@H]1CS[C@H]1/N=C/c1cnncn1, computed (gas phase, atoms numbered as in the SMILES, hydrogens last)

bond,length (Å)
O1=C2,1.203
C2-O3,1.346
C2-C4,1.501
C4-C5,1.538
C5-S6,1.834
S6-C7,1.841
C7-N8,1.435
N8=C9,1.273
C9-C10,1.472
C10:C11,1.402
C11:N12,1.323
N12:N13,1.338
N13:C14,1.327
C14:N15,1.339
C7-C4,1.530
N15:C10,1.325

angle,value (degrees)
O1-C2-O3,123.3
O1-C2-C4,125.3
O3-C2-C4,111.4
C2-C4-C5,117.1
C2-C4-C7,115.2
C5-C4-C7,97.0
C4-C5-S6,90.2
C5-S6-C7,77.4
S6-C7-N8,114.2
S6-C7-C4,90.2
N8-C7-C4,114.4
C7-N8-C9,116.4
N8-C9-C10,120.4
C9-C10-C11,122.5